Enthalpies of homolysis of COC(=O)c1cccc(CCc2ccccc2)c1 (computed, gas phase, 298.15 K, ±3 kJ/mol)

bond: radicals formed; enthalpy of homolysis (kJ/mol)
C-H: COC(=O)c1[c]ccc(CCc2ccccc2)c1 + [H]; 476.5
C-H: COC(=O)c1[c]c(CCc2ccccc2)ccc1 + [H]; 475.0
C-H: COC(=O)c1cccc(CCc2cc[c]cc2)c1 + [H]; 472.2
C-H: COC(=O)c1c[c]cc(CCc2ccccc2)c1 + [H]; 471.9
C-H: COC(=O)c1cc[c]c(CCc2ccccc2)c1 + [H]; 470.8
C-H: COC(=O)c1cccc(CCc2c[c]ccc2)c1 + [H]; 470.5
C-H: COC(=O)c1cccc(CCc2[c]cccc2)c1 + [H]; 470.2
C-C: CO[C]=O + [c]1cccc(CCc2ccccc2)c1; 452.0
C-C: COC(=O)c1c[c]ccc1 + [CH2]Cc1ccccc1; 438.3
C-C: [CH2]Cc1cccc(C(=O)OC)c1 + [c]1ccccc1; 436.0
C-O: C[O] + O=[C]c1cccc(CCc2ccccc2)c1; 420.3
C-H: [CH2]OC(=O)c1cccc(CCc2ccccc2)c1 + [H]; 414.6
C-H: COC(=O)c1cccc([CH]Cc2ccccc2)c1 + [H]; 375.0
C-H: COC(=O)c1cccc(C[CH]c2ccccc2)c1 + [H]; 374.0
C-O: [CH3] + [O]C(=O)c1cccc(CCc2ccccc2)c1; 365.2
C-C: [CH2]c1cccc(C(=O)OC)c1 + [CH2]c1ccccc1; 279.7